**Bond lengths and angles (computed, gas phase, atoms numbered as in the SMILES, hydrogens last)**

C#CCc1ccc(C#C)s1

| bond | length (Å) |
| --- | --- |
| C1#C2 | 1.204 |
| C2-C3 | 1.463 |
| C3-C4 | 1.503 |
| C4:C5 | 1.368 |
| C5:C6 | 1.418 |
| C6:C7 | 1.372 |
| C7-C8 | 1.416 |
| C8#C9 | 1.208 |
| C7:S10 | 1.727 |
| S10:C4 | 1.717 |

| angle | value (degrees) |
| --- | --- |
| C1-C2-C3 | 178.9 |
| C2-C3-C4 | 113.5 |
| C3-C4-C5 | 127.1 |
| C3-C4-S10 | 121.6 |
| C5-C4-S10 | 111.3 |
| C4-C5-C6 | 113.0 |
| C5-C6-C7 | 112.5 |
| C6-C7-C8 | 128.2 |
| C6-C7-S10 | 111.1 |
| C8-C7-S10 | 120.7 |
| C7-C8-C9 | 179.1 |
| C7-S10-C4 | 92.0 |

C#CCc1ccc(C#N)s1

| bond | length (Å) |
| --- | --- |
| C1#C2 | 1.204 |
| C2-C3 | 1.461 |
| C3-C4 | 1.504 |
| C4:C5 | 1.370 |
| C5:C6 | 1.415 |
| C6:C7 | 1.372 |
| C7-C8 | 1.419 |
| C8#N9 | 1.159 |
| C7:S10 | 1.721 |
| S10:C4 | 1.714 |

| angle | value (degrees) |
| --- | --- |
| C1-C2-C3 | 178.6 |
| C2-C3-C4 | 113.5 |
| C3-C4-C5 | 126.9 |
| C3-C4-S10 | 121.3 |
| C5-C4-S10 | 111.7 |
| C4-C5-C6 | 112.9 |
| C5-C6-C7 | 112.0 |
| C6-C7-C8 | 127.1 |
| C6-C7-S10 | 111.9 |
| C8-C7-S10 | 121.0 |
| C7-C8-N9 | 179.7 |
| C7-S10-C4 | 91.5 |

C#CCc1ccc(C(F)(F)F)s1

| bond | length (Å) |
| --- | --- |
| C1#C2 | 1.204 |
| C2-C3 | 1.460 |
| C3-C4 | 1.505 |
| C4:C5 | 1.365 |
| C5:C6 | 1.422 |
| C6:C7 | 1.363 |
| C7-C8 | 1.488 |
| C8-F9 | 1.340 |
| C8-F10 | 1.334 |
| C8-F11 | 1.339 |
| C7:S12 | 1.718 |
| S12:C4 | 1.721 |

| angle | value (degrees) |
| --- | --- |
| C1-C2-C3 | 179.6 |
| C2-C3-C4 | 112.4 |
| C3-C4-C5 | 128.7 |
| C3-C4-S12 | 119.7 |
| C5-C4-S12 | 111.5 |
| C4-C5-C6 | 112.7 |
| C5-C6-C7 | 112.2 |
| C6-C7-C8 | 126.9 |
| C6-C7-S12 | 112.0 |
| C8-C7-S12 | 121.1 |
| C7-C8-F9 | 112.1 |
| C7-C8-F10 | 110.9 |
| C7-C8-F11 | 112.1 |
| F9-C8-F10 | 107.5 |

C#CCc1ccc(C=C)s1

| bond | length (Å) |
| --- | --- |
| C1#C2 | 1.204 |
| C2-C3 | 1.460 |
| C3-C4 | 1.504 |
| C4:C5 | 1.363 |
| C5:C6 | 1.422 |
| C6:C7 | 1.370 |
| C7-C8 | 1.452 |
| C8=C9 | 1.337 |
| C7:S10 | 1.729 |
| S10:C4 | 1.725 |

| angle | value (degrees) |
| --- | --- |
| C1-C2-C3 | 179.7 |
| C2-C3-C4 | 112.5 |
| C3-C4-C5 | 128.9 |
| C3-C4-S10 | 119.9 |
| C5-C4-S10 | 111.2 |
| C4-C5-C6 | 112.6 |
| C5-C6-C7 | 113.4 |
| C6-C7-C8 | 126.8 |
| C6-C7-S10 | 110.4 |
| C8-C7-S10 | 122.8 |
| C7-C8-C9 | 126.0 |
| C7-S10-C4 | 92.3 |